Reaction enthalpies from bond strengths (computed, isolated molecules, 298.15 K, bond dissociation enthalpies in kJ/mol, ±2 kJ/mol)

CCN1CCOC(N)C1 + O -> CCO + NC1CNCCO1
Broken: C-N in CCN1CCOC(N)C1 336.5, O-H in O 496.4
Formed: C-O in CCO 392.7, N-H in NC1CNCCO1 397.5
ΔH = 832.9 - 790.2 = 42.7 kJ/mol